**Conformers, calculated (gas phase, atoms numbered as in the SMILES, hydrogens last, ±0.1 kcal/mol)**

**COB(O)[C@@H]1CC[C@@]2(OC)C[C@@H](F)CC[C@@]12NC(C)=O**

conformer: shape | energy above the lowest (kcal/mol)
1: C1-O2-B3-O4 -4°; O2-B3-O4-H24 0°; O2-B3-C5-C6 -12°; C7-C8-O9-C10 71°; C15-C16-N17-C18 65°; C7 on C8 axial; O9 on C8 equatorial; F13 on C12 axial; N17 on C16 axial; C5 on C16 equatorial | 0.00
2: C1-O2-B3-O4 6°; O2-B3-O4-H24 -175°; O2-B3-C5-C6 -170°; C7-C8-O9-C10 77°; C15-C16-N17-C18 -79°; C7 on C8 axial; O9 on C8 equatorial; F13 on C12 axial; N17 on C16 axial; C5 on C16 equatorial; hydrogen bond N17-H···O2 1.97 Å | 1.20
3: C1-O2-B3-O4 -14°; O2-B3-O4-H24 13°; O2-B3-C5-C6 61°; C7-C8-O9-C10 57°; C15-C16-N17-C18 74°; hydrogen bond N17-H···O9 1.95 Å | 2.47
4: C1-O2-B3-O4 1°; O2-B3-O4-H24 -1°; O2-B3-C5-C6 -175°; C7-C8-O9-C10 52°; C15-C16-N17-C18 65° | 5.40

**COB(O)[C@@H]1CC[C@@]2(OC)C[C@@H](F)CC[C@]12NC(C)=O**

1: C1-O2-B3-O4 -1°; O2-B3-O4-H24 -179°; O2-B3-C5-C6 12°; C7-C8-O9-C10 56°; C15-C16-N17-C18 -68°; C7 on C8 equatorial; O9 on C8 axial; F13 on C12 equatorial; N17 on C16 axial; C5 on C16 equatorial; hydrogen bond O4-H···O20 1.99 Å | 0.00
2: C1-O2-B3-O4 4°; O2-B3-O4-H24 180°; O2-B3-C5-C6 175°; C7-C8-O9-C10 74°; C15-C16-N17-C18 -66°; C7 on C8 equatorial; O9 on C8 axial; F13 on C12 equatorial; N17 on C16 axial; C5 on C16 equatorial | 4.32
3: C1-O2-B3-O4 -6°; O2-B3-O4-H24 3°; O2-B3-C5-C6 -10°; C7-C8-O9-C10 54°; C15-C16-N17-C18 -67°; C7 on C8 equatorial; O9 on C8 axial; F13 on C12 equatorial; N17 on C16 axial; C5 on C16 equatorial | 5.10
4: C1-O2-B3-O4 6°; O2-B3-O4-H24 -2°; O2-B3-C5-C6 176°; C7-C8-O9-C10 54°; C15-C16-N17-C18 -67°; C7 on C8 equatorial; O9 on C8 axial; F13 on C12 equatorial; N17 on C16 axial; C5 on C16 equatorial | 5.32